Molecules in contact, calculated (isolated molecules, best geometry found, against the relaxed molecules far apart, ±0.4 kJ/mol)

pair: binding energy (kJ/mol)
CCCC (butane) with [SiH4]: 6.7